**Isomers, computed (isolated molecules, 298.15 K)**

**C10H17ClN2S2Si (±0.3 kcal/mol)**

isomer: ΔH relative to the lowest isomer listed (kcal/mol)
- C[Si](C)(C)[C@H]1CCSc2nnsc2[C@H](Cl)C1: 0.0
- C[Si](C)(C)[C@H]1CCSc2nnsc2[C@@H](Cl)C1: 0.2

**C5H13NO3S (±0.2 kcal/mol)**

- CO[C@](O)(CN)C[S@@](C)=O: 0.0
- CO[C@](O)(CN)C[S@](C)=O: 0.8

**C8H12O4 (±0.2 kcal/mol)**

- C=C(CO/C=C\OC(C)=O)OC: 0.0
- C=C(CO/C=C/OC(C)=O)OC: 0.9

**C8H10O4 (±0.2 kcal/mol)**

- C=C(/C=C/CC(=O)O)CC(=O)O: 0.0
- C=C(/C=C\CC(=O)O)CC(=O)O: 2.2

**C7H14ClNO2S2 (±0.2 kcal/mol)**

- CC[C@]1(S(N)(=O)=O)CC[C@@H](Cl)SC1: 0.0
- CC[C@]1(S(N)(=O)=O)CC[C@H](Cl)SC1: 1.9

**C9H10O2 (±0.2 kcal/mol)**

- C#CC[C@H]1CC[C@@H](C=O)C1=O: 0.0
- C#CC[C@H]1CC[C@H](C=O)C1=O: 0.4

**C15H18N6O (±0.9 kcal/mol)**

- CC(C)c1nncnc1C(=O)N[C@H]1CCc2nccnc2C1: 0.0
- O=C(N[C@H]1CCC[C@@H]2CNC[C@@H]21)c1cc2nncnc2cn1: 5.9
- Nc1cc(C#CNN[C@H]2C[C@@H](CCO)N2)cc2ccnnc12: 87.5

**C13H20N2Si (±0.7 kcal/mol)**

- C[Si](C)(C)[C@H](CN)Cc1ccc(C#N)cc1: 0.0
- C=C[C@H](N/C=C/c1ccncc1)[Si](C)(C)C: 25.5